Electron affinities of radicals (computed, gas phase, 298.15 K, ±0.02 eV)

| radical | anion | electron affinity (eV) |
| --- | --- | --- |
| CN(C[NH])C(=O)CS(C)(=O)=O | CN(C[NH-])C(=O)CS(C)(=O)=O | 2.000 |
| CN(CN)C(=O)[CH]S(C)(=O)=O | CN(CN)C(=O)[CH-]S(C)(=O)=O | 3.005 |
| [CH2]S(=O)(=O)CC(=O)N(C)CN | [CH2-]S(=O)(=O)CC(=O)N(C)CN | 2.511 |
| CN(C[O])C(=O)CBr | CN(C[O-])C(=O)CBr | 2.894 |
| CN(CO)C(=O)[CH]Br | CN(CO)C(=O)[CH-]Br | 2.202 |
| CN(C[O])C(=O)CC#N | CN(C[O-])C(=O)CC#N | 3.139 |
| CN(CO)C(=O)[CH]C#N | CN(CO)C(=O)[CH-]C#N | 2.866 |
| CN(C[O])C(=O)CC(C)(C)C | CN(C[O-])C(=O)CC(C)(C)C | 2.666 |
| CN(CO)C(=O)[CH]C(C)(C)C | CN(CO)C(=O)[CH-]C(C)(C)C | 1.930 |
| CN(C[O])C(=O)CC(F)F | CN(C[O-])C(=O)CC(F)F | 2.972 |
| CN(CO)C(=O)[CH]C(F)F | CN(CO)C(=O)[CH-]C(F)F | 2.671 |
| CN(C[O])C(=O)CC(N)=O | CN(C[O-])C(=O)CC(N)=O | 2.956 |
| CN(CO)C(=O)[CH]C(N)=O | CN(CO)C(=O)[CH-]C(N)=O | 2.798 |
| CN(CO)C(=O)CC([NH])=O | CN(CO)C(=O)CC([NH-])=O | 3.635 |
| CN(C[O])C(=O)CCN | CN(C[O-])C(=O)CCN | 2.672 |
| CN(CO)C(=O)[CH]CN | CN(CO)C(=O)[CH-]CN | 2.016 |
| CN(CO)C(=O)CC[NH] | CN(CO)C(=O)CC[NH-] | 1.141 |
| CN(C[O])C(=O)CCc1ccccc1 | CN(C[O-])C(=O)CCc1ccccc1 | 2.826 |
| CN(CO)C(=O)[CH]Cc1ccccc1 | CN(CO)C(=O)[CH-]Cc1ccccc1 | 2.031 |